Calculated isomers of C12H12S (gas phase, 298.15 K, from a machine-learned potential, ±1 kJ/mol)

isomer,relative enthalpy (kJ/mol)
C#CC/C=C/c1cccc(SC)c1,0.0
C#CC/C=C\c1cccc(SC)c1,4.0